Conformers (calculated, isolated molecules, atoms numbered as in the SMILES, hydrogens last, ±0.4 kJ/mol)

CP(C)CC(=O)NCc1ccc(N)cc1:

conformer	shape	relative energy (kJ/mol)
1	C1-P2-C4-C5 49°; P2-C4-C5-O6 80°; C4-C5-N7-C8 167°; C5-N7-C8-C9 -81°; N7-C8-C9-C10 87°	0.0
2	C1-P2-C4-C5 -54°; P2-C4-C5-O6 80°; C4-C5-N7-C8 168°; C5-N7-C8-C9 -82°; N7-C8-C9-C10 -89°	0.0
3	C1-P2-C4-C5 -70°; P2-C4-C5-O6 137°; C4-C5-N7-C8 -173°; C5-N7-C8-C9 92°; N7-C8-C9-C10 108°	5.6
4	C1-P2-C4-C5 39°; P2-C4-C5-O6 75°; C4-C5-N7-C8 173°; C5-N7-C8-C9 -177°; N7-C8-C9-C10 -79°	5.8

CP(C)CC(=O)NCc1ccc([N+](=O)[O-])cc1:

conformer	shape	relative energy (kJ/mol)
1	C1-P2-C4-C5 -64°; P2-C4-C5-O6 123°; C4-C5-N7-C8 169°; C5-N7-C8-C9 -80°; N7-C8-C9-C10 87°	0.0
2	C1-P2-C4-C5 166°; P2-C4-C5-O6 -124°; C4-C5-N7-C8 -170°; C5-N7-C8-C9 83°; N7-C8-C9-C10 -80°	0.1
3	C1-P2-C4-C5 -55°; P2-C4-C5-O6 79°; C4-C5-N7-C8 170°; C5-N7-C8-C9 -80°; N7-C8-C9-C10 87°	0.5
4	C1-P2-C4-C5 -70°; P2-C4-C5-O6 136°; C4-C5-N7-C8 -176°; C5-N7-C8-C9 91°; N7-C8-C9-C10 -70°	3.8
5	C1-P2-C4-C5 -74°; P2-C4-C5-O6 144°; C4-C5-N7-C8 -176°; C5-N7-C8-C9 92°; N7-C8-C9-C10 -69°	4.1

CP(C)CC(=O)NCc1ccco1:

conformer	shape	relative energy (kJ/mol)
1	C1-P2-C4-C5 -59°; P2-C4-C5-O6 78°; C4-C5-N7-C8 167°; C5-N7-C8-C9 -80°; N7-C8-C9-C10 102°	0.0
2	C1-P2-C4-C5 -62°; P2-C4-C5-O6 74°; C4-C5-N7-C8 -174°; C5-N7-C8-C9 88°; N7-C8-C9-C10 -105°	5.9
3	C1-P2-C4-C5 -172°; P2-C4-C5-O6 137°; C4-C5-N7-C8 -172°; C5-N7-C8-C9 88°; N7-C8-C9-C10 -102°	6.8
4	C1-P2-C4-C5 64°; P2-C4-C5-O6 -71°; C4-C5-N7-C8 178°; C5-N7-C8-C9 176°; N7-C8-C9-C10 -122°	8.0

CP(C)CC(=O)NCc1ccncc1:

conformer	shape	relative energy (kJ/mol)
1	C1-P2-C4-C5 -167°; P2-C4-C5-O6 124°; C4-C5-N7-C8 171°; C5-N7-C8-C9 -85°; N7-C8-C9-C10 -100°	0.0
2	C1-P2-C4-C5 -65°; P2-C4-C5-O6 126°; C4-C5-N7-C8 173°; C5-N7-C8-C9 -86°; N7-C8-C9-C10 75°	0.0
3	C1-P2-C4-C5 51°; P2-C4-C5-O6 -81°; C4-C5-N7-C8 -169°; C5-N7-C8-C9 82°; N7-C8-C9-C10 92°	0.1
4	C1-P2-C4-C5 47°; P2-C4-C5-O6 80°; C4-C5-N7-C8 170°; C5-N7-C8-C9 -82°; N7-C8-C9-C10 84°	0.1
5	C1-P2-C4-C5 -61°; P2-C4-C5-O6 74°; C4-C5-N7-C8 179°; C5-N7-C8-C9 92°; N7-C8-C9-C10 113°	3.3

CP(C)CNC(=O)CC(=O)O:

conformer	shape	relative energy (kJ/mol)
1	C1-P2-C4-N5 -51°; P2-C4-N5-C6 -99°; C4-N5-C6-O7 -3°; N5-C6-C8-C9 -16°; C6-C8-C9-O10 14°; hydrogen bond N5-H···O10 1.94 Å	0.0
2	C1-P2-C4-N5 -75°; P2-C4-N5-C6 106°; C4-N5-C6-O7 4°; N5-C6-C8-C9 -143°; C6-C8-C9-O10 152°; hydrogen bond O11-H···O7 1.72 Å	2.8
3	C1-P2-C4-N5 -73°; P2-C4-N5-C6 103°; C4-N5-C6-O7 1°; N5-C6-C8-C9 -5°; C6-C8-C9-O10 9°; hydrogen bond N5-H···O10 1.94 Å	4.1
4	C1-P2-C4-N5 -73°; P2-C4-N5-C6 105°; C4-N5-C6-O7 6°; N5-C6-C8-C9 53°; C6-C8-C9-O10 102°	11.5

CP(C)CNC(=O)CC(C)(C)C:

conformer	shape	relative energy (kJ/mol)
1	C1-P2-C4-N5 -52°; P2-C4-N5-C6 100°; C4-N5-C6-O7 -4°; N5-C6-C8-C9 98°; C6-C8-C9-C10 174°	0.0
2	C1-P2-C4-N5 -55°; P2-C4-N5-C6 101°; C4-N5-C6-O7 -5°; N5-C6-C8-C9 103°; C6-C8-C9-C10 -63°	0.1
3	C1-P2-C4-N5 -50°; P2-C4-N5-C6 104°; C4-N5-C6-O7 -3°; N5-C6-C8-C9 135°; C6-C8-C9-C10 -170°	0.5
4	C1-P2-C4-N5 75°; P2-C4-N5-C6 -103°; C4-N5-C6-O7 -3°; N5-C6-C8-C9 112°; C6-C8-C9-C10 68°	1.2
5	C1-P2-C4-N5 -177°; P2-C4-N5-C6 120°; C4-N5-C6-O7 0°; N5-C6-C8-C9 121°; C6-C8-C9-C10 -50°	1.4